# Computed enthalpies of homolysis (isolated molecules, 298.15 K, some bonds left out, from a machine-learned potential, ±1.8 kJ/mol)

## [SiH3]C1C=CCC1

bond	radicals formed	enthalpy of homolysis (kJ/mol)
C-Si	[SiH3] + [CH]1C=CCC1	290
C-H	[SiH3][C]1C=CCC1 + hydrogen atom ([H])	338
C-H	[SiH3]C1C=C[CH]C1 + hydrogen atom ([H])	349
Si-H	[SiH2]C1C=CCC1 + hydrogen atom ([H])	385
C-H	[SiH3]C1[CH]CC=C1 + hydrogen atom ([H])	397
C-H	[SiH3]C1[C]=CCC1 + hydrogen atom ([H])	477
C-H	[SiH3]C1C=[C]CC1 + hydrogen atom ([H])	477

## COC(CO)CC(C)=O

bond	radicals formed	enthalpy of homolysis (kJ/mol)
C-C	CO[CH]CO + [CH2]C(C)=O	339
C-O	methyl radical ([CH3]) + CC(=O)CC([O])CO	347
C-C	[CH2]C(CO)OC + acetyl radical (C[C]=O)	348
C-C	CO[CH]CC(C)=O + [CH2]O	350
C-C	COC(CO)C[C]=O + methyl radical ([CH3])	356
C-O	methoxy radical (C[O]) + CC(=O)C[CH]CO	359
C-H	CO[C](CO)CC(C)=O + hydrogen atom ([H])	387
C-H	COC([CH]C(C)=O)CO + hydrogen atom ([H])	388
C-H	COC([CH]O)CC(C)=O + hydrogen atom ([H])	394
C-H	[CH2]OC(CO)CC(C)=O + hydrogen atom ([H])	400
C-O	[CH2]C(CC(C)=O)OC + hydroxyl radical ([OH])	400
C-H	[CH2]C(=O)CC(CO)OC + hydrogen atom ([H])	403
O-H	COC(C[O])CC(C)=O + hydrogen atom ([H])	443

## CC(C)N(C)C

bond	radicals formed	enthalpy of homolysis (kJ/mol)
C-N	C[N]C(C)C + methyl radical ([CH3])	321
C-N	isopropyl radical (C[CH]C) + C[N]C	321
C-C	methyl radical ([CH3]) + C[CH]N(C)C	337
C-H	[CH2]N(C)C(C)C + hydrogen atom ([H])	382
C-H	C[C](C)N(C)C + hydrogen atom ([H])	383
C-H	[CH2]C(C)N(C)C + hydrogen atom ([H])	424

## O=C(Br)CS

bond	radicals formed	enthalpy of homolysis (kJ/mol)
C-S	[CH2]C(=O)Br + sulfanyl radical ([SH])	285
C-Br	O=[C]CS + bromine atom ([Br])	286
C-H	O=C(Br)[CH]S + hydrogen atom ([H])	345
S-H	O=C(Br)C[S] + hydrogen atom ([H])	368

## C[N+](C)([O-])CCO

bond	radicals formed	enthalpy of homolysis (kJ/mol)
C-H	C[N+](C)([O-])C[CH]O + hydrogen atom ([H])	373
C-C	[CH2][N+](C)(C)[O-] + [CH2]O	390
C-O	[CH2]C[N+](C)(C)[O-] + hydroxyl radical ([OH])	416
C-H	C[N+](C)([O-])[CH]CO + hydrogen atom ([H])	426
C-H	[CH2][N+](C)([O-])CCO + hydrogen atom ([H])	430
O-H	C[N+](C)([O-])CC[O] + hydrogen atom ([H])	454

## C=CC1CCCCN1

bond	radicals formed	enthalpy of homolysis (kJ/mol)
C-H	C=C[C]1CCCCN1 + hydrogen atom ([H])	326
C-H	C=CC1CCC[CH]N1 + hydrogen atom ([H])	385
C-C	vinyl radical ([CH]=C) + [CH]1CCCCN1	393
N-H	C=CC1CCCC[N]1 + hydrogen atom ([H])	401
C-H	C=CC1C[CH]CCN1 + hydrogen atom ([H])	414
C-H	C=CC1CC[CH]CN1 + hydrogen atom ([H])	421
C-H	C=CC1[CH]CCCN1 + hydrogen atom ([H])	422
C-H	C=[C]C1CCCCN1 + hydrogen atom ([H])	457
C-H	[CH]=CC1CCCCN1 + hydrogen atom ([H])	465

## O=C1CCC(F)CC1S

bond	radicals formed	enthalpy of homolysis (kJ/mol)
C-S	O=C1[CH]CC(F)CC1 + sulfanyl radical ([SH])	277
C-H	O=C1CCC(F)C[C]1S + hydrogen atom ([H])	336
S-H	O=C1CCC(F)CC1[S] + hydrogen atom ([H])	371
C-H	O=C1[CH]CC(F)CC1S + hydrogen atom ([H])	389
C-H	O=C1CC[C](F)CC1S + hydrogen atom ([H])	418
C-H	O=C1C[CH]C(F)CC1S + hydrogen atom ([H])	419
C-H	O=C1CCC(F)[CH]C1S + hydrogen atom ([H])	421
C-F	O=C1CC[CH]CC1S + fluorine atom ([F])	480

## CCC(Br)Br

bond	radicals formed	enthalpy of homolysis (kJ/mol)
C-Br	CC[CH]Br + bromine atom ([Br])	277
C-C	ethyl radical ([CH2]C) + Br[CH]Br	371
C-C	methyl radical ([CH3]) + [CH2]C(Br)Br	374
C-H	CC[C](Br)Br + hydrogen atom ([H])	401
C-H	C[CH]C(Br)Br + hydrogen atom ([H])	406
C-H	[CH2]CC(Br)Br + hydrogen atom ([H])	427